Calculated geometry and vibrations (gas phase, Å, at the energy minimum)

**CC(C)c1nc2ccccc2cc1O[C@@H]1CCOc2cnncc21, C19H19N3O2**

43
C19H19N3O2
C -0.6672 2.8055 -0.8271
C -1.4350 1.5597 -1.2777
C -2.7976 1.9375 -1.8385
C -1.5449 0.5973 -0.1194
N -2.6422 0.5896 0.5914
C -2.7455 -0.2550 1.6608
C -3.9367 -0.2363 2.4194
C -4.0817 -1.0701 3.5006
C -3.0449 -1.9560 3.8620
C -1.8783 -1.9900 3.1386
C -1.7058 -1.1377 2.0244
C -0.5186 -1.1214 1.2499
C -0.4342 -0.2586 0.1928
O 0.6350 -0.1270 -0.6440
C 1.7775 -0.9505 -0.4050
C 2.6192 -0.4081 0.7438
C 3.3398 0.8442 0.2909
O 4.2606 0.5678 -0.7722
C 3.7593 -0.2010 -1.7561
C 4.4784 -0.2881 -2.9578
N 4.0837 -1.0083 -3.9916
N 2.9422 -1.7107 -3.9211
C 2.2426 -1.6666 -2.7983
C 2.5924 -0.9299 -1.6629
H -0.5290 3.4889 -1.6645
H -1.2270 3.3248 -0.0486
H 0.3148 2.5466 -0.4322
H -0.8503 1.0676 -2.0564
H -3.3579 1.0544 -2.1420
H -2.6694 2.5829 -2.7072
H -3.3894 2.4655 -1.0938
H -4.7163 0.4497 2.1206
H -4.9940 -1.0519 4.0796
H -3.1721 -2.6108 4.7123
H -1.0800 -2.6683 3.4110
H 0.2888 -1.7860 1.5227
H 1.4452 -1.9728 -0.2088
H 1.9901 -0.1726 1.6012
H 3.3457 -1.1631 1.0497
H 3.9402 1.2764 1.0849
H 2.6202 1.5870 -0.0616
H 5.4051 0.2574 -3.0734
H 1.3373 -2.2619 -2.7962

Frequencies (harmonic, cm-1): 29, 31, 46, 53, 77, 85, 119, 129, 146, 183, 204, 227, 234, 256, 260, 293, 304, 324, 353, 371, 401, 408, 461, 469, 477, 487, 506, 525, 545, 568, 581, 608, 620, 644, 658, 693, 748, 754, 763, 778, 801, 817, 849, 864, 878, 890, 905, 918, 921, 926, 935, 938, 958, 972, 979, 998, 1004, 1010, 1037, 1057, 1091, 1104, 1119, 1125, 1141, 1155, 1161, 1195, 1200, 1220, 1229, 1243, 1257, 1278, 1285, 1290, 1306, 1339, 1342, 1342, 1368, 1381, 1383, 1390, 1396, 1416, 1419, 1423, 1427, 1463, 1474, 1480, 1491, 1494, 1500, 1507, 1514, 1520, 1536, 1612, 1616, 1643, 1651, 1664, 3032, 3042, 3043, 3046, 3058, 3060, 3112, 3114, 3115, 3119, 3132, 3144, 3170, 3172, 3189, 3194, 3195, 3201, 3211
Zero-point energy: 918.8 kJ/mol
Entropy at 298.15 K (vibrations below 60 cm^-1 counted as 60): 605.0 J/(mol K)
Rotational constants (GHz): 0.464, 0.134, 0.120

**N#C[C@@H]1N[C@@]2(C(=O)Nc3nn[nH]c3S(=O)(=O)CCF)CCO[C@@H]12, C11H13FN6O4S**

36
C11H13FN6O4S
N 1.3553 -1.8431 -1.9166
C 0.7473 -2.2629 -1.0267
C 0.0156 -2.7231 0.1547
N -1.1644 -1.8784 0.4459
C -0.6205 -1.4583 1.7606
C -0.3694 0.0381 1.8870
O 0.1375 0.5029 2.8811
N -0.7115 0.7252 0.7546
C -0.4309 2.0487 0.4795
N -0.2308 3.0210 1.4011
N -0.0119 4.1493 0.7676
N -0.0810 3.9125 -0.5336
C -0.3355 2.6072 -0.7810
S -0.5640 1.9106 -2.3503
O -0.9860 2.9557 -3.2333
O -1.3625 0.7396 -2.1357
C 1.0395 1.3557 -2.8810
C 1.9003 2.4712 -3.4162
F 2.1523 3.3944 -2.4084
C -1.2310 -2.0969 2.9941
C -0.6346 -3.5001 2.9672
O 0.6932 -3.3245 2.4708
C 0.6599 -2.3114 1.5130
H -0.1685 -3.7946 0.0873
H -2.0403 -2.3820 0.4834
H -1.0710 0.1630 -0.0098
H 0.0751 4.6487 -1.2022
H 1.4992 0.8215 -2.0514
H 0.8227 0.6293 -3.6663
H 1.3998 2.9961 -4.2264
H 2.8562 2.0768 -3.7546
H -2.3202 -2.0925 2.9665
H -0.8882 -1.5468 3.8684
H -0.5587 -3.9689 3.9433
H -1.2005 -4.1623 2.3030
H 1.6275 -1.8216 1.4642

Frequencies (harmonic, cm-1): 15, 29, 37, 57, 67, 70, 84, 89, 132, 144, 145, 168, 202, 212, 232, 243, 255, 259, 303, 320, 364, 369, 384, 412, 449, 462, 485, 506, 549, 576, 585, 589, 601, 677, 690, 717, 730, 740, 751, 766, 792, 842, 874, 878, 912, 934, 956, 975, 986, 1005, 1011, 1020, 1039, 1045, 1071, 1100, 1114, 1122, 1139, 1157, 1181, 1183, 1203, 1217, 1221, 1224, 1243, 1261, 1265, 1275, 1316, 1326, 1336, 1345, 1369, 1382, 1384, 1396, 1400, 1421, 1430, 1484, 1507, 1514, 1526, 1530, 1636, 1781, 2287, 3006, 3072, 3072, 3082, 3089, 3132, 3134, 3140, 3143, 3147, 3493, 3548, 3643
Zero-point energy: 698.5 kJ/mol
Entropy at 298.15 K (vibrations below 60 cm^-1 counted as 60): 630.5 J/(mol K)
Rotational constants (GHz): 0.440, 0.166, 0.140

**N#C[C@@H]1N[C@]2(C(=O)Nc3nn[nH]c3S(=O)(=O)CCF)CCO[C@H]12, C11H13FN6O4S**

36
C11H13FN6O4S
N -1.4725 3.3149 4.3284
C -1.1717 2.5665 3.5000
C -0.7890 1.6377 2.4394
N 0.6489 1.2822 2.4247
C 0.7612 1.5996 0.9899
C 0.8987 0.3782 0.1173
O 0.9630 -0.7427 0.5873
N 0.8707 0.6162 -1.2260
C 0.7475 -0.3929 -2.1706
N 1.4899 -0.3975 -3.3008
N 1.1377 -1.4296 -4.0266
N 0.1872 -2.0766 -3.3679
C -0.1091 -1.4726 -2.1951
S -1.4662 -1.9446 -1.2037
O -2.3857 -2.6028 -2.0837
O -1.8539 -0.7866 -0.4590
C -0.8392 -3.1555 -0.0633
C -0.7376 -4.5284 -0.6793
F 0.1623 -4.4995 -1.7391
C 1.6820 2.7858 0.7369
C 0.8343 3.9372 1.2739
O -0.5051 3.6123 0.8842
C -0.6649 2.2328 1.0045
H -1.4634 0.7802 2.4460
H 0.8178 0.2989 2.6022
H 0.9216 1.5604 -1.5666
H -0.2110 -2.9260 -3.7358
H -1.5711 -3.1588 0.7466
H 0.1077 -2.7739 0.3137
H -0.3651 -5.2413 0.0531
H -1.6966 -4.8563 -1.0723
H 1.8837 2.9304 -0.3254
H 2.6244 2.6674 1.2665
H 1.0708 4.9038 0.8402
H 0.9068 3.9947 2.3610
H -1.4143 1.8863 0.2996

Frequencies (harmonic, cm-1): 21, 23, 44, 55, 71, 82, 105, 110, 127, 135, 143, 154, 191, 211, 237, 245, 258, 295, 320, 324, 366, 371, 377, 407, 424, 430, 462, 504, 549, 556, 567, 585, 621, 649, 684, 695, 728, 736, 746, 755, 785, 818, 852, 868, 902, 937, 962, 972, 976, 1003, 1013, 1033, 1045, 1079, 1083, 1098, 1118, 1133, 1153, 1164, 1189, 1194, 1218, 1221, 1228, 1236, 1259, 1273, 1274, 1284, 1317, 1322, 1337, 1345, 1354, 1363, 1385, 1396, 1422, 1430, 1446, 1476, 1495, 1514, 1529, 1564, 1611, 1747, 2294, 3059, 3064, 3067, 3069, 3084, 3133, 3140, 3140, 3147, 3152, 3526, 3632, 3640
Zero-point energy: 699.4 kJ/mol
Entropy at 298.15 K (vibrations below 60 cm^-1 counted as 60): 627.5 J/(mol K)
Rotational constants (GHz): 0.484, 0.153, 0.133